Reaction energies, calculated (gas phase, 298.15 K, ±0.03 eV)

reaction: type | reaction enthalpy (eV) | ΔG (eV)
- COCCC(=O)OC(C)C + O → CC(C)O + COCCC(=O)O: hydrolysis of the C(=O)-O bond | 0.202 | 0.120
- COCCC(=O)OC(C)C + ClCl → CC(C)OC(=O)CCOCCl + Cl: chlorination of a saturated carbon | -1.387 | -1.369
- COCCC(=O)OC(C)C + C → CC(C)OC=O + CCCOC: exchange of groups with methane | 0.411 | 0.310
- COCCC(=O)OC(C)C + ClCl → COCCC(=O)OC(C)CCl + Cl: chlorination of a saturated carbon | -1.188 | -1.160
- COCCC(=O)OC(C)CC(=O)OC + ClCl → COC(=O)CC(C)OC(=O)CCOCCl + Cl: chlorination of a saturated carbon | -1.434 | -1.365
- COCCC(=O)OC(C)CC(=O)OC + O → CO + COCCC(=O)OC(C)CC(=O)O: hydrolysis of the C(=O)-O bond | 0.184 | 0.194
- COCCC(=O)OC(C)CC(=O)OC + O → COC(=O)CC(C)O + COCCC(=O)O: hydrolysis of the C(=O)-O bond | 0.066 | 0.000
- COCCC(=O)OC(C)CC(=O)OC + C → CCOC + COC(=O)CC(C)OC(C)=O: exchange of groups with methane | 0.091 | -0.027
- COCCC(=O)OC(C)CCCO + ClCl → COCCC(=O)OC(C)CC(Cl)CO + Cl: chlorination of a saturated carbon | -1.324 | -1.311
- COCCC(=O)OC(C)CCCO + ClCl → COCCC(=O)OC(C)(Cl)CCCO + Cl: chlorination of a saturated carbon | -1.184 | -1.170
- COCCC(=O)OC(C)CCCO → C=CCC(C)OC(=O)CCOC + O: loss of water | 0.431 | -0.088
- COCCC(=O)OC(C)CCCO + C → CC(=O)OC(C)CCCO + CCOC: exchange of groups with methane | 0.156 | 0.036
- COCCC(=O)OC(C)CCCl + O → COCCC(=O)OC(C)CCO + Cl: exchange of chlorine for hydroxyl | 0.248 | 0.303
- COCCC(=O)OC(C)CCCl → C=CC(C)OC(=O)CCOC + Cl: loss of hydrogen chloride | 0.753 | 0.261
- COCCC(=O)OC(C)CCCl + O → CC(O)CCCl + COCCC(=O)O: hydrolysis of the C(=O)-O bond | 0.212 | 0.097
- COCCC(=O)OC(C)CCCl + C → CC + COCCC(=O)OCCCCl: exchange of groups with methane | 0.318 | 0.277